## Enthalpies of isomers (calculated, gas phase, 298.15 K)

### C14H23BN2O4S2 (±1.4 kJ/mol)

isomer	ΔH relative to the lowest isomer listed (kJ/mol)
C[C@H]1CCCN(C#C[C@@H]2[C@H](B(O)O)[C@@H](OC(N)=O)CC2(S)S)C1	0.0
C[C@H]1CCCN(C#C[C@@H]2[C@H](B(O)O)[C@H](OC(N)=O)CC2(S)S)C1	8.8
C[C@H]1CCCN(C#C[C@H]2[C@H](B(O)O)[C@@H](OC(N)=O)CC2(S)S)C1	9.2
C[C@H]1CCCN(C#C[C@H]2[C@@H](B(O)O)[C@@H](OC(N)=O)CC2(S)S)C1	13.0

### C11H11ClO2 (±1 kJ/mol)

isomer	ΔH relative to the lowest isomer listed (kJ/mol)
C=CO[C@H](Cl)/C=C\Oc1ccccc1	0.0
C=CO[C@H](Cl)/C=C/Oc1ccccc1	1.7

### C11H13FOS (±3 kJ/mol)

isomer	ΔH relative to the lowest isomer listed (kJ/mol)
O=C(CCF)SCCc1ccccc1	0.0
O[C@]1(Sc2ccccc2)CC[C@@H](F)C1	8.3

### C12H18 (±0.9 kJ/mol)

isomer	ΔH relative to the lowest isomer listed (kJ/mol)
C#CC[C@H]1C=CCC[C@@H]1C(C)C	0.0
C#CC[C@H]1C=CCC[C@H]1C(C)C	3.0

### C7H9F3O2 (±0.9 kJ/mol)

isomer	ΔH relative to the lowest isomer listed (kJ/mol)
CC(=O)C/C=C/OCC(F)(F)F	0.0
CC(=O)C/C=C\OCC(F)(F)F	1.6

### C15H19F5N2O2 (±4 kJ/mol)

isomer	ΔH relative to the lowest isomer listed (kJ/mol)
FC(F)[C@H]1CC[C@H](C(F)(F)F)[C@H]2C[C@@H](OCc3ccc[nH]3)O[C@H]2N1	0.0
CCOCC(F)(F)[C@H]1[C@H](C)c2c(cnn2C(F)(F)F)C[C@]1(C)C=O	67.0